Computed conformers (isolated molecules, atoms numbered as in the SMILES, hydrogens last, from a machine-learned potential, ±0.1 kcal/mol):

O=C[C@H](F)/C=C/c1ccco1:

conformer: shape | energy above the lowest (kcal/mol)
1: O1-C2-C3-F4 -160°; C2-C3-C5-C6 116°; C5-C6-C7-C8 -178° | 0.00
2: O1-C2-C3-F4 -149°; C2-C3-C5-C6 -113°; C5-C6-C7-C8 -180° | 0.81
3: O1-C2-C3-F4 -162°; C2-C3-C5-C6 116°; C5-C6-C7-C8 5° | 1.51
4: O1-C2-C3-F4 8°; C2-C3-C5-C6 -113°; C5-C6-C7-C8 178° | 1.81
5: O1-C2-C3-F4 1°; C2-C3-C5-C6 115°; C5-C6-C7-C8 178° | 1.91

O=C[C@H](F)/C=C\c1ccco1:

1: O1-C2-C3-F4 -147°; C2-C3-C5-C6 -99°; C5-C6-C7-C8 27° | 0.00
2: O1-C2-C3-F4 164°; C2-C3-C5-C6 -87°; C5-C6-C7-C8 -180° | 0.84
3: O1-C2-C3-F4 -155°; C2-C3-C5-C6 -98°; C5-C6-C7-C8 -178° | 0.95
4: O1-C2-C3-F4 158°; C2-C3-C5-C6 -160°; C5-C6-C7-C8 -23° | 1.27

O=C(O)[C@H]1CSCC[C@@]1(F)Br:

1: O1-C2-O3-H12 1°; O1-C2-C4-C5 -113°; C2 on C4 axial; F10 on C9 axial; Br11 on C9 equatorial | 0.00
2: O1-C2-O3-H12 -2°; O1-C2-C4-C5 -15°; C2 on C4 equatorial; F10 on C9 equatorial; Br11 on C9 axial | 0.42
3: O1-C2-O3-H12 0°; O1-C2-C4-C5 67°; C2 on C4 axial; F10 on C9 axial; Br11 on C9 equatorial | 1.50
4: O1-C2-O3-H12 2°; O1-C2-C4-C5 155°; C2 on C4 equatorial; F10 on C9 equatorial; Br11 on C9 axial | 1.56
5: O1-C2-O3-H12 -176°; O1-C2-C4-C5 8°; C2 on C4 equatorial; F10 on C9 equatorial; Br11 on C9 axial | 1.99

C=C[C@]1(COCCOc2ccc3ccccc3c2)CCCCO1:

1: C1-C2-C3-C4 100°; C2-C3-C4-O5 -171°; C3-C4-O5-C6 -179°; C4-O5-C6-C7 -169°; O5-C6-C7-O8 -71°; C2 on C3 equatorial; C4 on C3 axial | 0.00
2: C1-C2-C3-C4 -124°; C2-C3-C4-O5 -66°; C3-C4-O5-C6 171°; C4-O5-C6-C7 68°; O5-C6-C7-O8 62° | 1.39
3: C1-C2-C3-C4 12°; C2-C3-C4-O5 52°; C3-C4-O5-C6 74°; C4-O5-C6-C7 -113°; O5-C6-C7-O8 174°; C2 on C3 axial; C4 on C3 equatorial | 2.12
4: C1-C2-C3-C4 -123°; C2-C3-C4-O5 -177°; C3-C4-O5-C6 -179°; C4-O5-C6-C7 -175°; O5-C6-C7-O8 70° | 2.12
5: C1-C2-C3-C4 -121°; C2-C3-C4-O5 -62°; C3-C4-O5-C6 -180°; C4-O5-C6-C7 177°; O5-C6-C7-O8 -180° | 2.37

O=C(Cc1cncnc1)[C@H]1CCCO1:

1: O1-C2-C3-C4 -100°; C2-C3-C4-C5 -114°; O1-C2-C10-C11 51° | 0.00
2: O1-C2-C3-C4 -111°; C2-C3-C4-C5 -110°; O1-C2-C10-C11 72° | 0.61
3: O1-C2-C3-C4 110°; C2-C3-C4-C5 -87°; O1-C2-C10-C11 30° | 1.54

CC(C)c1c(Cl)nnnc1COc1cc(CN)nc2nsnc12:

1: C1-C2-C4-C5 59°; N9-C10-C11-O12 126°; C10-C11-O12-C13 -69°; C11-O12-C13-C14 -5°; C14-C15-C16-N17 178° | 0.00
2: C1-C2-C4-C5 59°; N9-C10-C11-O12 126°; C10-C11-O12-C13 -69°; C11-O12-C13-C14 -6°; C14-C15-C16-N17 -47° | 0.45
3: C1-C2-C4-C5 68°; N9-C10-C11-O12 -121°; C10-C11-O12-C13 68°; C11-O12-C13-C14 8°; C14-C15-C16-N17 -67° | 0.63
4: C1-C2-C4-C5 -58°; N9-C10-C11-O12 -121°; C10-C11-O12-C13 -175°; C11-O12-C13-C14 -5°; C14-C15-C16-N17 -35° | 1.13
5: C1-C2-C4-C5 -141°; N9-C10-C11-O12 -10°; C10-C11-O12-C13 73°; C11-O12-C13-C14 -173°; C14-C15-C16-N17 179° | 3.63